A relaxed molecule: calculated positions (pm); atoms in the order of the SMILES, hydrogens last

C=CC[C@H]1C(=O)NC(=O)[C@H]1OC(C)=O

25
C=CC[C@H]1C(=O)NC(=O)[C@H]1OC(C)=O
C -174.5 210.8 -47.6
C -94.3 174.2 52.2
C -101.4 41.9 121.7
C 35.5 -24.1 142.8
C 18.7 -138.5 241.8
O -10.3 -130.2 358.3
N 37.6 -257.2 172.9
C 70.8 -241.5 39.6
O 80.8 -329.3 -41.6
C 96.0 -92.4 19.4
O 41.3 -55.0 -105.5
C 102.7 50.1 -165.3
C 42.3 77.2 -299.3
O 193.0 110.6 -114.2
H -249.2 143.3 -87.2
H -168.2 309.5 -91.3
H -20.3 244.3 89.4
H -167.9 -25.5 67.5
H -143.8 56.5 221.5
H 104.2 48.9 185.6
H 23.5 -347.5 215.4
H 204.0 -77.0 17.2
H -59.9 112.0 -285.1
H 38.9 -14.4 -357.7
H 100.4 153.2 -350.3

Bonds of each atom but hydrogen, with their lengths:
C1: C2 133.2, H15 108.2, H16 108.1
C2: C1 133.2, C3 149.6, H17 108.5
C3: C2 149.6, C4 153.4, H18 109.1, H19 109.4
C4: C3 153.4, C5 152.2, C10 153.5, H20 109.0
C5: C4 152.2, O6 120.3, N7 138.5
O6: C5 120.3
N7: C5 138.5, C8 138.3, H21 100.8
C8: N7 138.3, O9 120.0, C10 152.6
O9: C8 120.0
C10: C4 153.5, C8 152.6, O11 141.4, H22 109.1
O11: C10 141.4, C12 135.6
C12: O11 135.6, C13 149.5, O14 120.1
C13: C12 149.5, H23 108.9, H24 108.7, H25 108.4
O14: C12 120.1

Double bonds: C1=C2, C5=O6, C8=O9, C12=O14

Angles: C1–C2–C3 124°, C2–C3–C4 114°, C3–C4–C5 108°, C3–C4–C10 116°, C5–C4–C10 103°, C4–C5–O6 127°, C4–C5–N7 108°, O6–C5–N7 125°, C5–N7–C8 115°, N7–C8–O9 126°, N7–C8–C10 106°, O9–C8–C10 128°, C4–C10–C8 105°, C4–C10–O11 116°, C8–C10–O11 108°, C10–O11–C12 115°, O11–C12–C13 111°, O11–C12–O14 123°, C13–C12–O14 126°